Calculated reaction energies (gas phase, 298.15 K, ±0.05 eV)

reaction: type; heat of reaction (eV); ΔG (eV)
- CNC(B(O)O)c1c(F)cccc1C(O)NC#CN + ClCl -> CNC(B(O)O)c1c(C(O)NC#CN)ccc(Cl)c1F + Cl: chlorination of the aromatic ring; -1.086; -1.054